# Enthalpies of isomers (computed, gas phase, 298.15 K, ±0.8 kJ/mol)

## C12H19ClN4O2

{"isomer": "NC(=O)[C@]1(Nc2ccc[nH]2)CC[C@@](N)(O)C[C@H](Cl)C1", "enthalpy_above_the_lowest_of_these_kj_per_mol": 0.0}
{"isomer": "NC(=O)[C@]1(Nc2ccc[nH]2)CC[C@](N)(O)C[C@H](Cl)C1", "enthalpy_above_the_lowest_of_these_kj_per_mol": 0.5}
{"isomer": "NC(=O)[C@]1(Nc2ccc[nH]2)CC[C@](N)(O)C[C@@H](Cl)C1", "enthalpy_above_the_lowest_of_these_kj_per_mol": 4.0}
{"isomer": "NC(=O)[C@]1(Nc2ccc[nH]2)CC[C@@](N)(O)C[C@@H](Cl)C1", "enthalpy_above_the_lowest_of_these_kj_per_mol": 9.1}

## C6H10O2

{"isomer": "C=CCO/C=C/CO", "enthalpy_above_the_lowest_of_these_kj_per_mol": 0.0}
{"isomer": "C=CCO/C=C\\CO", "enthalpy_above_the_lowest_of_these_kj_per_mol": 7.4}

## C7H10ClF

{"isomer": "FC/C=C/[C@H]1C[C@H]1CCl", "enthalpy_above_the_lowest_of_these_kj_per_mol": 0.0}
{"isomer": "FC/C=C/[C@H]1C[C@@H]1CCl", "enthalpy_above_the_lowest_of_these_kj_per_mol": 0.1}
{"isomer": "FC/C=C\\[C@H]1C[C@@H]1CCl", "enthalpy_above_the_lowest_of_these_kj_per_mol": 2.5}
{"isomer": "FC/C=C\\[C@H]1C[C@H]1CCl", "enthalpy_above_the_lowest_of_these_kj_per_mol": 6.3}

## C8H14N2O

{"isomer": "C=C[C@H](N/C=C\\C)NC(C)=O", "enthalpy_above_the_lowest_of_these_kj_per_mol": 0.0}
{"isomer": "C=C[C@H](N/C=C/C)NC(C)=O", "enthalpy_above_the_lowest_of_these_kj_per_mol": 2.0}